# Bond strengths (computed, isolated molecules, 298.15 K, some bonds left out, ±1.9 kJ/mol)

## CO[SiH2]C(F)(F)F

bond	radicals formed	bond dissociation enthalpy (kJ/mol)
C-Si	CO[SiH2] + F[C](F)F	371.2
Si-H	CO[SiH]C(F)(F)F + [H]	394.3
C-O	[CH3] + [O][SiH2]C(F)(F)F	403.3
C-H	[CH2]O[SiH2]C(F)(F)F + [H]	410.6
O-Si	C[O] + FC(F)(F)[SiH2]	483.9
C-F	CO[SiH2][C](F)F + [F]	497.8

## O=C(O)C(CO)NBr

bond	radicals formed	bond dissociation enthalpy (kJ/mol)
Br-N	[NH]C(CO)C(=O)O + [Br]	208.3
C-N	O=C(O)[CH]CO + [NH]Br	299.1
N-H	O=C(O)C(CO)[N]Br + [H]	390.9
C-H	O=C(O)C([CH]O)NBr + [H]	401.3
C-O	[CH2]C(NBr)C(=O)O + [OH]	403.1
O-H	[O]CC(NBr)C(=O)O + [H]	452.1
C-O	O=[C]C(CO)NBr + [OH]	460.7

## ONc1ccncc1

bond	radicals formed	bond dissociation enthalpy (kJ/mol)
N-O	[OH] + [NH]c1ccncc1	226.4
O-H	[O]Nc1ccncc1 + [H]	306.0
N-H	O[N]c1ccncc1 + [H]	321.0
C-N	[NH]O + [c]1ccncc1	357.3
C-H	ONc1c[c]ncc1 + [H]	448.8
C-H	ONc1[c]cncc1 + [H]	476.2

## Sc1ncccc1Br

bond	radicals formed	bond dissociation enthalpy (kJ/mol)
C-Br	Sc1[c]cccn1 + [Br]	342.9
C-S	[SH] + Brc1[c]nccc1	359.9
S-H	[S]c1ncccc1Br + [H]	369.3
C-H	Sc1n[c]ccc1Br + [H]	453.6
C-H	Sc1ncc[c]c1Br + [H]	474.6
C-H	Sc1nc[c]cc1Br + [H]	477.1